**Bonds broken and formed (calculated, gas phase, 298.15 K, bond dissociation enthalpies in kcal/mol, ±0.5 kcal/mol)**

COC(C)(O)S(C)(=O)=O + methane (C) -> dimethyl ether (COC) + CC(O)S(C)(=O)=O; broken O-C in COC(C)(O)S(C)(=O)=O 84.3, C-H in methane (C) 104.7; formed O-C in dimethyl ether (COC) 83.5, C-H in CC(O)S(C)(=O)=O 92.3; ΔH 189.0 - 175.8 = 13.2 kcal/mol

COC(C)(O)[Si](C)(C)C + methane (C) -> ethane (CC) + COC(O)[Si](C)(C)C; broken C-C in COC(C)(O)[Si](C)(C)C 83.0, C-H in methane (C) 104.7; formed C-C in ethane (CC) 90.0, C-H in COC(O)[Si](C)(C)C 91.1; ΔH 187.7 - 181.1 = 6.6 kcal/mol